**Computed proton affinities (gas phase, 298.15 K, ±2 kJ/mol)**

C#CN1CCOC(F)C1:

| ion formed | atom | proton affinity (kJ/mol) |
| --- | --- | --- |
| C#C[NH+]1CCOC(F)C1 | N | 855 |
| C#CN1CC[OH+]C(F)C1 | O | 762 |

C#CN1CCOC(N)C1:

| ion formed | atom | proton affinity (kJ/mol) |
| --- | --- | --- |
| C#CN1CCOC([NH3+])C1 | N | 898 |
| C#C[NH+]1CCOC(N)C1 | N | 880 |

C#CN1CCOC(O)C1:

| ion formed | atom | proton affinity (kJ/mol) |
| --- | --- | --- |
| C#C[NH+]1CCOC(O)C1 | N | 881 |
| C#CN1CC[OH+]C(O)C1 | O | 810 |
| C#CN1CCOC([OH2+])C1 | O | 803 |

C#CN1CCOCC1:

| ion formed | atom | proton affinity (kJ/mol) |
| --- | --- | --- |
| C#C[NH+]1CCOCC1 | N | 865 |
| C#CN1CC[OH+]CC1 | O | 795 |

C1CN(C2CC2)CCO1:

| ion formed | atom | proton affinity (kJ/mol) |
| --- | --- | --- |
| C1C[NH+](C2CC2)CCO1 | N | 944 |
| C1CN(C2CC2)CC[OH+]1 | O | 823 |

C1COC(C2CC2)CN1:

| ion formed | atom | proton affinity (kJ/mol) |
| --- | --- | --- |
| C1COC(C2CC2)C[NH2+]1 | N | 937 |
| C1C[OH+]C(C2CC2)CN1 | O | 845 |

C1COCCN1:

| ion formed | atom | proton affinity (kJ/mol) |
| --- | --- | --- |
| C1COCC[NH2+]1 | N | 928 |
| C1C[OH+]CCN1 | O | 823 |

C=CC1CN(C)CCO1:

| ion formed | atom | proton affinity (kJ/mol) |
| --- | --- | --- |
| C=CC1C[NH+](C)CCO1 | N | 946 |
| C=CC1CN(C)CC[OH+]1 | O | 830 |

C=CC1CN(N)CCO1:

| ion formed | atom | proton affinity (kJ/mol) |
| --- | --- | --- |
| C=CC1C[NH+](N)CCO1 | N | 926 |
| C=CC1CN([NH3+])CCO1 | N | 894 |
| C=CC1CN(N)CC[OH+]1 | O | 825 |

C=CC1CN(O)CCO1:

| ion formed | atom | proton affinity (kJ/mol) |
| --- | --- | --- |
| C=CC1C[NH+](O)CCO1 | N | 894 |
| C=CC1CN(O)CC[OH+]1 | O | 831 |

C=CC1CN(S)CCO1:

| ion formed | atom | proton affinity (kJ/mol) |
| --- | --- | --- |
| C=CC1C[NH+](S)CCO1 | N | 889 |
| C=CC1CN(S)CC[OH+]1 | O | 817 |
| C=CC1CN([SH2+])CCO1 | S | 787 |

C=CN1CCOC(F)C1:

| ion formed | atom | proton affinity (kJ/mol) |
| --- | --- | --- |
| C=C[NH+]1CCOC(F)C1 | N | 903 |
| C=CN1CC[OH+]C(F)C1 | O | 773 |